**Proton affinities, calculated (isolated molecules, 298.15 K, ±0.6 kcal/mol)**

Cc1ccc(CO)cc1:

| ion formed | atom | proton affinity (kcal/mol) |
| --- | --- | --- |
| Cc1ccc(C[OH2+])cc1 | O | 193.6 |

FC(F)(F)Oc1ccc(-c2ccncc2)cc1:

| ion formed | atom | proton affinity (kcal/mol) |
| --- | --- | --- |
| FC(F)(F)Oc1ccc(-c2cc[nH+]cc2)cc1 | N | 226.4 |
| FC(F)(F)[OH+]c1ccc(-c2ccncc2)cc1 | O | 163.9 |